**Reaction enthalpies from bond strengths, calculated (gas phase, 298.15 K, bond dissociation enthalpies in kcal/mol, from a machine-learned potential, ±0.5 kcal/mol)**

NCCCc1ccco1 + hydrogen bromide (Br) -> NCCCBr + furan (c1ccoc1): ΔH 7.8 kcal/mol
  broken: C-C in NCCCc1ccco1 112.5, Br-H in hydrogen bromide (Br) 87.2
  formed: C-Br in NCCCBr 72.0, C-H in furan (c1ccoc1) 119.9

C#CC(C)CO + chloromethane (CCl) -> methane (C) + C#CC(C)C(O)Cl: ΔH -9.1 kcal/mol
  broken: H-C in C#CC(C)CO 95.9, C-Cl in chloromethane (CCl) 83.6
  formed: H-C in methane (C) 104.7, C-Cl in C#CC(C)C(O)Cl 83.9

C#CCC(C)CO + bromine (BrBr) -> bromoacetylene (C#CBr) + CC(CO)CBr: ΔH 4.5 kcal/mol
  broken: C-C in C#CCC(C)CO 125.9, Br-Br in bromine (BrBr) 46.0
  formed: C-Br in bromoacetylene (C#CBr) 95.3, C-Br in CC(CO)CBr 72.1